## Conformers (calculated, gas phase, atoms numbered as in the SMILES, hydrogens last, ±0.1 kcal/mol)

### CCC(=N)OCc1ccc(OC)cc1

| conformer | shape | relative energy (kcal/mol) |
| --- | --- | --- |
| 1 | C1-C2-C3-N4 -110°; C2-C3-O5-C6 -174°; C3-O5-C6-C7 85°; O5-C6-C7-C8 -97°; C9-C10-O11-C12 -179° | 0.00 |
| 2 | C1-C2-C3-N4 115°; C2-C3-O5-C6 -179°; C3-O5-C6-C7 84°; O5-C6-C7-C8 -104°; C9-C10-O11-C12 -1° | 0.10 |
| 3 | C1-C2-C3-N4 121°; C2-C3-O5-C6 179°; C3-O5-C6-C7 -175°; O5-C6-C7-C8 -105°; C9-C10-O11-C12 0° | 0.21 |
| 4 | C1-C2-C3-N4 121°; C2-C3-O5-C6 -179°; C3-O5-C6-C7 -179°; O5-C6-C7-C8 -64°; C9-C10-O11-C12 -180° | 0.27 |
| 5 | C1-C2-C3-N4 -117°; C2-C3-O5-C6 -178°; C3-O5-C6-C7 177°; O5-C6-C7-C8 103°; C9-C10-O11-C12 -178° | 0.31 |

### O=C(/C=C(/O)CCl)CCCO

| conformer | shape | relative energy (kcal/mol) |
| --- | --- | --- |
| 1 | O1-C2-C3-C4 1°; C3-C4-O5-H13 -179°; C3-C4-C6-Cl7 178°; O1-C2-C8-C9 -86°; C2-C8-C9-C10 50°; hydrogen bond O11-H···O1 2.09 Å | 0.00 |
| 2 | O1-C2-C3-C4 -4°; C3-C4-O5-H13 177°; C3-C4-C6-Cl7 -174°; O1-C2-C8-C9 7°; C2-C8-C9-C10 72° | 1.38 |
| 3 | O1-C2-C3-C4 -4°; C3-C4-O5-H13 177°; C3-C4-C6-Cl7 -172°; O1-C2-C8-C9 -4°; C2-C8-C9-C10 178° | 1.55 |
| 4 | O1-C2-C3-C4 -3°; C3-C4-O5-H13 178°; C3-C4-C6-Cl7 -176°; O1-C2-C8-C9 -1°; C2-C8-C9-C10 -180° | 1.66 |
| 5 | O1-C2-C3-C4 -1°; C3-C4-O5-H13 180°; C3-C4-C6-Cl7 -179°; O1-C2-C8-C9 -6°; C2-C8-C9-C10 -72° | 2.25 |

### COc1ncc(N)nn1

| conformer | shape | relative energy (kcal/mol) |
| --- | --- | --- |
| 1 | C1-O2-C3-N4 180°; C5-C6-N7-H14 168° | 0.00 |
| 2 | C1-O2-C3-N4 -2°; C5-C6-N7-H14 -167° | 1.65 |

### COc1oc(C#N)c(NO)c1C(=O)NNC(=O)CF

| conformer | shape | relative energy (kcal/mol) |
| --- | --- | --- |
| 1 | C1-O2-C3-O4 -3°; C5-C8-N9-O10 31°; C8-N9-O10-H24 -117°; C8-C11-C12-O13 3°; C11-C12-N14-N15 -173°; hydrogen bond N9-H···O13 2.16 Å | 0.00 |
| 2 | C1-O2-C3-O4 -2°; C5-C8-N9-O10 -131°; C8-N9-O10-H24 -81°; C8-C11-C12-O13 -1°; C11-C12-N14-N15 -177°; hydrogen bond O10-H···O13 1.84 Å | 0.98 |
| 3 | C1-O2-C3-O4 2°; C5-C8-N9-O10 26°; C8-N9-O10-H24 -117°; C8-C11-C12-O13 21°; C11-C12-N14-N15 32°; hydrogen bond N9-H···O13 2.14 Å | 3.21 |
| 4 | C1-O2-C3-O4 -1°; C5-C8-N9-O10 31°; C8-N9-O10-H24 -116°; C8-C11-C12-O13 2°; C11-C12-N14-N15 -175°; hydrogen bond N9-H···O13 2.18 Å | 4.59 |

### CCO[C@@]12CCC[C@@]1(N)CCN[C@@H]2Sc1ccc(C(N)=O)cc1

| conformer | shape | relative energy (kcal/mol) |
| --- | --- | --- |
| 1 | C1-C2-O3-C4 -164°; C2-O3-C4-C5 81°; C7-C8-N9-H35 81°; N12-C13-S14-C15 92°; C13-S14-C15-C16 163°; O3 on C4 axial; C5 on C4 equatorial; C7 on C8 equatorial; N9 on C8 axial; S14 on C13 axial | 0.00 |
| 2 | C1-C2-O3-C4 167°; C2-O3-C4-C5 57°; C7-C8-N9-H35 -42°; N12-C13-S14-C15 62°; C13-S14-C15-C16 -99°; O3 on C4 axial; C5 on C4 equatorial; C7 on C8 equatorial; N9 on C8 axial; S14 on C13 axial | 0.05 |
| 3 | C1-C2-O3-C4 165°; C2-O3-C4-C5 58°; C7-C8-N9-H35 86°; N12-C13-S14-C15 87°; C13-S14-C15-C16 -14°; O3 on C4 axial; C5 on C4 equatorial; C7 on C8 equatorial; N9 on C8 axial; S14 on C13 axial | 0.90 |
| 4 | C1-C2-O3-C4 162°; C2-O3-C4-C5 52°; C7-C8-N9-H35 -168°; N12-C13-S14-C15 160°; C13-S14-C15-C16 -55°; O3 on C4 axial; C5 on C4 equatorial; C7 on C8 equatorial; N9 on C8 axial; S14 on C13 axial | 1.87 |
| 5 | C1-C2-O3-C4 162°; C2-O3-C4-C5 51°; C7-C8-N9-H35 -53°; N12-C13-S14-C15 158°; C13-S14-C15-C16 125°; hydrogen bond N9-H···N12 2.27 Å | 2.36 |